Relaxed molecules, computed positions (Å). Atoms in no particular order

atom x y z
C1 0.563 -2.201 0.860
H2 -0.236 0.581 2.611
H3 1.327 0.866 -3.063
C4 0.846 0.028 -1.151
C5 -0.362 1.849 -2.178
C6 0.566 -2.629 3.204
H7 1.664 -0.680 -1.179
H8 0.681 -2.553 -0.155
C9 0.198 -0.872 1.091
C10 -1.203 1.891 -1.070
H11 0.380 3.098 -3.760
Cl12 -1.486 1.999 -4.654
F13 0.745 -3.480 4.227
C14 0.665 0.908 -2.207
H15 -1.700 1.042 0.831
C16 0.206 -1.323 3.476
C17 0.004 0.065 -0.036
C18 -1.023 1.010 -0.011
H19 0.083 -1.002 4.499
H20 -2.013 2.609 -1.040
H21 1.021 -4.119 1.743
C22 0.024 -0.449 2.411
C23 -0.563 2.785 -3.323
H24 -1.138 3.659 -3.032
C25 0.749 -3.088 1.912

SMILES: Fc1ccc(-c2ccc(CCl)cc2)cc1

atom x y z
O1 -1.606 2.857 2.454
H2 4.268 -0.069 -0.510
C3 -1.951 0.573 0.782
C4 -2.096 -0.531 -0.144
C5 3.185 -0.151 -0.450
H6 4.592 -1.789 -2.088
H7 0.938 -2.300 -2.076
C8 1.254 -1.501 -1.412
H9 -0.960 0.965 0.975
H10 -3.108 -0.882 -0.313
C11 3.526 -1.963 -2.110
H12 -1.353 -1.965 -1.472
H13 -3.647 3.021 2.128
C14 -2.990 1.124 1.424
H15 -1.403 3.224 1.592
H16 2.751 0.813 -0.722
H17 0.618 -0.039 -0.044
H18 -3.117 1.930 3.393
C19 -1.094 -1.151 -0.806
H20 2.910 -0.351 0.586
C21 2.684 -1.237 -1.357
C22 0.314 -0.837 -0.710
H23 -3.988 0.732 1.260
H24 3.159 -2.744 -2.762
C25 -2.891 2.271 2.382

SMILES: C=C(C)/C=C/C=C\C=C\CO

atom x y z
N1 1.653 0.110 -0.406
H2 -1.481 -0.114 1.011
C3 0.940 0.550 1.848
F4 -2.468 -1.073 -1.081
H5 -0.420 -1.444 0.523
H6 -0.679 -0.731 -1.874
C7 -1.320 -0.358 -1.080
O8 2.520 0.949 -0.540
O9 1.638 -1.005 -0.895
C10 -0.714 -0.421 0.302
H11 0.232 1.528 0.142
C12 0.469 0.517 0.464
F13 -1.643 0.935 -1.369
N14 1.273 0.555 2.954

SMILES: N#C[C@H](CC(F)F)[N+](=O)[O-]

atom x y z
H1 -0.418 3.193 0.842
H2 -1.435 -3.909 -1.004
C3 -0.232 0.642 -0.171
O4 -0.626 -1.606 0.693
H5 1.701 1.581 -0.671
H6 -0.402 0.278 -1.186
O7 -1.509 -3.352 -0.222
H8 1.266 3.750 0.324
H9 0.410 -0.213 1.705
H10 1.258 -0.858 0.282
H11 -1.186 0.974 0.239
O12 0.174 -2.313 -1.301
C13 0.747 1.774 -0.190
C14 -0.575 -2.404 -0.364
C15 0.303 -0.507 0.665
C16 0.522 2.968 0.357

SMILES: C=CCCOC(=O)O

atom x y z
H1 -0.556 -1.377 0.776
H2 1.326 -0.739 3.162
H3 1.475 2.156 0.950
H4 -0.781 -2.916 2.716
C5 -1.023 1.370 -3.265
C6 -0.004 -2.350 3.211
H7 1.445 1.290 2.391
H8 -0.064 1.866 -3.396
N9 -0.257 -0.138 -1.435
H10 -1.598 1.982 -2.575
O11 0.329 2.006 -0.888
H12 -0.161 -1.099 -1.148
C13 0.542 -1.270 2.633
H14 -1.537 1.268 -4.214
C15 0.622 0.365 0.779
C16 -0.821 -0.005 -2.711
C17 0.217 0.834 -0.583
O18 -1.127 -1.017 -3.297
N19 1.493 1.247 1.388
C20 0.166 -0.788 1.323
H21 0.317 -2.688 4.185

SMILES: C=C/C=C(\N)C(=O)NC(C)=O

atom x y z
O1 -1.142 -1.404 -2.404
C2 0.219 -0.722 0.101
C3 2.956 1.193 1.848
C4 2.421 1.357 3.121
H5 -2.928 0.193 -4.627
H6 -2.843 1.373 -2.148
H7 -1.556 0.584 0.260
H8 0.808 -1.137 -0.708
C9 -1.657 -1.275 -3.660
C10 0.457 0.127 2.446
H11 2.975 1.894 3.878
C12 0.986 -0.030 1.166
N13 -0.977 -1.473 0.503
C14 -2.362 0.464 -2.459
C15 -2.407 -0.153 -3.753
H16 0.757 0.932 4.409
H17 3.929 1.601 1.613
H18 -1.399 -2.053 -4.354
H19 -1.085 -2.274 -0.109
C20 -1.141 -0.249 -0.291
H21 -0.505 -0.311 2.671
C22 -1.581 -0.332 -1.685
C23 1.173 0.818 3.418
H24 2.661 0.375 -0.114
C25 2.242 0.502 0.876

SMILES: c1ccc([C@H]2N[C@@H]2c2ccco2)cc1

atom x y z
H1 0.494 -0.370 -2.436
H2 2.015 -1.466 1.666
C3 0.449 0.367 -1.637
O4 -0.707 -1.316 0.876
H5 0.495 1.360 -2.083
H6 2.529 0.601 -1.121
C7 1.624 0.164 -0.690
H8 3.527 -0.895 0.968
O9 -3.096 0.702 0.397
C10 -1.049 -1.092 -0.256
O11 -0.965 1.295 0.024
C12 -0.903 0.251 -0.946
H13 -3.109 2.684 2.049
H14 1.460 0.671 0.261
C15 2.704 -1.597 0.831
H16 -1.592 3.335 1.364
H17 -1.716 0.361 -1.661
O18 1.634 -2.163 -1.219
H19 -1.535 2.054 2.571
C20 -2.102 2.447 1.728
C21 1.953 -1.297 -0.435
H22 3.072 -2.618 0.816
H23 -1.490 -2.861 -0.639
C24 -2.152 1.396 0.665
O25 -1.537 -2.009 -1.093

SMILES: CC(=O)CC[C@H](OC(C)=O)C(=O)O

atom x y z
C1 0.889 -0.422 -1.951
H2 -1.637 -0.814 0.910
H3 0.155 -1.270 2.553
H4 4.205 -1.269 -2.299
H5 0.589 -0.381 -2.989
H6 -1.068 0.098 -1.304
C7 -0.906 -0.037 1.152
H8 2.949 -0.992 -3.625
O9 0.232 -0.156 0.297
F10 -1.376 -0.320 3.451
C11 -2.826 1.495 0.755
C12 -0.050 -0.152 -1.035
H13 0.360 0.480 2.816
H14 -3.483 0.653 0.581
C15 -0.343 -0.303 2.535
H16 2.534 -0.792 -0.592
C17 3.190 -1.020 -2.571
H18 -0.884 2.158 1.216
C19 2.265 -0.756 -1.640
H20 -3.257 2.483 0.699
C21 -1.539 1.312 1.042

SMILES: C=C/C=C\O[C@H](C=C)CF